Computed reaction enthalpies from bond strengths (gas phase, 298.15 K, bond dissociation enthalpies in kcal/mol, machine-learned potential, ±0.6 kcal/mol):

2-(4-cyanophenyl)thiophene, N#Cc1ccc(-c2cccs2)cc1 + methane, C → acetonitrile, CC#N + (2-thienyl)benzene, c1ccc(-c2cccs2)cc1; broken C-C in 2-(4-cyanophenyl)thiophene, N#Cc1ccc(-c2cccs2)cc1 134.0, C-H in methane, C 104.7; formed C-C in acetonitrile, CC#N 122.3, C-H in (2-thienyl)benzene, c1ccc(-c2cccs2)cc1 112.8; ΔH 238.7 - 235.1 = 3.6 kcal/mol